## Computed reaction enthalpies from bond strengths (isolated molecules, 298.15 K, bond dissociation enthalpies in kJ/mol, ±2 kJ/mol)

CC(=O)NC[SiH2]CO + methane (C) → CC[SiH2]CO + acetamide (CC(N)=O): ΔH 7.6 kJ/mol
  broken: C-N in CC(=O)NC[SiH2]CO 398.8, C-H in methane (C) 438.0
  formed: C-C in CC[SiH2]CO 362.3, N-H in acetamide (CC(N)=O) 466.9

NC(O)(CCCl)OC(F)(F)F + methane (C) → CC(N)(O)CCCl + OC(F)(F)F: ΔH -2.4 kJ/mol
  broken: C-O in NC(O)(CCCl)OC(F)(F)F 417.3, C-H in methane (C) 438.0
  formed: C-C in CC(N)(O)CCCl 357.6, O-H in OC(F)(F)F 500.1